Proton affinities of OB(O)C1CSCS1 (computed, isolated molecules, 298.15 K, from a machine-learned potential, ±1.9 kJ/mol):

ion formed	atom	proton affinity (kJ/mol)
OB(O)C1CSC[SH+]1	S	842.1
OB(O)C1C[SH+]CS1	S	841.9
OB([OH2+])C1CSCS1	O	774.0